Heats of reaction, calculated (gas phase, 298.15 K, from a machine-learned potential, ±0.9 kcal/mol):

| reaction | heat of reaction (kcal/mol) | ΔG (kcal/mol) |
| --- | --- | --- |
| COC(=O)COc1cccc(C(N)=O)c1 + water (O) = COC(=O)COc1cccc(C(=O)O)c1 + ammonia (N) | 0.6 | 0.8 |
| COC(=O)COc1cccc(C(N)=O)c1 + chlorine (ClCl) = NC(=O)c1cccc(OCC(=O)OCCl)c1 + hydrogen chloride (Cl) | -26.1 | -25.4 |
| COC(=O)COc1cccc(C(N)=O)c1 + nitric acid (O[N+](=O)[O-]) = COC(=O)COc1cccc(C(N)=O)c1[N+](=O)[O-] + water (O) | -21.6 | -20.1 |
| COC(=O)COc1cccc(C(N)=O)c1 + methane (C) = methyl acetate (COC(C)=O) + COc1cccc(C(N)=O)c1 | 1.0 | -2.3 |